Distorted molecules, calculated positions (Å), displacements from the relaxed shape (Å), forces (eV/Å, ±0.009) and work on the way back, half of force times distance (eV). Atoms in the order of the SMILES, hydrogens last

# COCC(=O)CCC(=O)C#N

atom,x (Å),y (Å),z (Å),dx (Å),dy (Å),dz (Å),Fx (eV/Å),Fy (eV/Å),Fz (eV/Å),work (eV)
C1,-0.109,-3.583,-0.249,0.076,-0.044,0.027,-3.924,3.111,3.093,0.176
O2,-0.338,-2.060,-0.421,0.066,0.085,-0.081,-4.112,-6.048,2.215,0.482
C3,0.828,-1.575,-0.532,0.038,-0.125,0.056,6.177,5.045,-2.523,0.269
C4,0.630,-0.067,-0.614,0.089,-0.109,-0.022,-0.601,6.468,-0.126,0.378
O5,1.305,0.895,-1.115,-0.080,0.103,-0.089,-0.428,-4.410,0.943,0.252
C6,-0.715,0.565,-0.030,0.052,0.024,-0.005,-0.116,-3.258,1.078,0.045
C7,-0.741,2.053,-0.014,0.039,0.002,-0.078,-2.926,-2.388,6.571,0.316
C8,0.099,2.558,1.065,-0.092,0.005,-0.031,2.629,1.968,1.242,0.135
O9,0.725,1.961,1.911,-0.038,0.092,0.009,-0.820,-0.138,-0.495,-0.007
C10,0.322,4.094,1.059,-0.069,0.073,-0.038,-0.203,3.617,0.015,-0.139
N11,0.431,5.297,1.082,-0.078,0.126,0.003,-0.365,-4.759,-0.107,0.286
H12,0.631,-3.837,0.475,0.121,-0.049,-0.055,0.175,0.341,0.929,0.023
H13,0.210,-3.855,-1.122,-0.008,0.061,0.097,1.900,-1.750,-5.147,0.311
H14,-1.111,-4.022,-0.091,0.034,-0.014,-0.009,0.727,0.321,0.306,-0.009
H15,1.254,-1.695,-1.599,0.023,0.033,-0.049,0.332,-0.713,1.485,0.044
H16,1.610,-1.689,0.300,0.076,-0.038,0.107,-0.894,-0.474,-1.015,0.079
H17,-0.965,0.041,0.969,-0.046,-0.035,0.020,0.436,1.141,-1.349,0.043
H18,-1.510,0.231,-0.676,0.063,0.057,-0.015,-0.358,-0.347,-0.371,0.018
H19,-1.742,2.465,0.320,0.026,0.039,-0.021,0.623,-0.563,-0.910,-0.007
H20,-0.436,2.441,-0.829,0.087,-0.072,0.061,1.750,2.835,-5.836,0.204

Sum of the work: 2.900 eV. Energy above the relaxed shape: 2.820 eV

# O=C=C(CCF)c1ccncc1

atom,x (Å),y (Å),z (Å),dx (Å),dy (Å),dz (Å),Fx (eV/Å),Fy (eV/Å),Fz (eV/Å),work (eV)
O1,-2.908,1.680,-0.866,-0.012,0.036,0.022,1.191,-1.155,0.710,0.020
C2,-2.052,1.021,-0.396,-0.005,-0.014,-0.009,-0.984,1.302,-0.687,0.004
C3,-1.033,0.377,0.175,0.047,0.026,-0.030,-3.409,-0.103,-0.231,0.078
C4,-1.489,-0.694,1.168,-0.010,0.008,-0.043,1.802,-0.382,1.475,0.042
C5,-1.389,-2.128,0.614,0.055,-0.026,-0.022,-3.760,1.345,1.720,0.140
F6,-2.440,-2.168,-0.320,-0.018,0.046,0.022,0.652,-0.541,-0.182,0.020
C7,0.270,0.669,-0.287,-0.039,0.075,-0.098,1.913,-7.949,8.804,0.767
C8,0.658,1.468,-1.174,0.007,-0.023,0.036,-1.175,6.129,-6.228,0.187
C9,1.919,1.730,-1.534,-0.064,0.046,-0.004,3.931,-2.192,1.436,0.179
N10,2.999,1.065,-0.971,-0.002,0.004,-0.047,-0.778,1.475,-0.911,-0.025
C11,2.720,0.261,0.014,0.049,0.053,-0.030,-2.529,-2.758,2.338,0.170
C12,1.348,-0.065,0.469,-0.019,-0.005,0.025,1.573,3.317,-3.770,0.070
H13,-2.545,-0.573,1.539,-0.059,-0.065,-0.043,1.231,0.222,-0.412,0.035
H14,-0.740,-0.611,2.041,0.073,0.043,-0.034,-1.414,-0.136,-0.879,0.040
H15,-1.646,-2.869,1.393,0.013,-0.024,-0.011,0.212,0.388,-0.293,0.002
H16,-0.488,-2.354,0.197,-0.002,-0.030,0.028,2.325,-0.549,-1.535,0.016
H17,-0.141,2.026,-1.689,-0.030,-0.006,0.067,0.463,-0.055,-0.075,0.009
H18,2.278,2.353,-2.281,0.026,-0.023,0.037,-0.265,1.325,-1.351,0.044
H19,3.521,-0.347,0.519,0.026,-0.050,-0.015,-0.541,0.987,-0.705,0.026
H20,1.236,-0.752,1.254,0.039,0.017,0.012,-0.436,-0.675,0.777,0.010

Sum of the work: 1.832 eV. Energy above the relaxed shape: 1.793 eV